# Calculated acidities (gas phase, 298.15 K, from a machine-learned potential, ±0.03 eV)

## CC(=O)c1[nH]ncc1NNC(C(O)F)[N+](=O)[O-]

| ion formed | atom | deprotonation enthalpy (eV) |
| --- | --- | --- |
| CC(=O)c1[n-]ncc1NNC(C(O)F)[N+](=O)[O-] | N | 14.213 |
| CC(=O)c1[nH]ncc1NNC(C([O-])F)[N+](=O)[O-] | O | 14.356 |
| CC(=O)c1[nH]ncc1NN[C-](C(O)F)[N+](=O)[O-] | C | 14.402 |
| CC(=O)c1[nH]ncc1[N-]NC(C(O)F)[N+](=O)[O-] | N | 14.413 |
| CC(=O)c1[nH]ncc1N[N-]C(C(O)F)[N+](=O)[O-] | N | 14.684 |
| [CH2-]C(=O)c1[nH]ncc1NNC(C(O)F)[N+](=O)[O-] | C | 14.845 |

## CC(=O)c1[nH]nnc1C

| ion formed | atom | deprotonation enthalpy (eV) |
| --- | --- | --- |
| CC(=O)c1[n-]nnc1C | N | 14.345 |
| [CH2-]C(=O)c1[nH]nnc1C | C | 15.154 |

## CC(=O)c1c(Br)cnc2cc3cncnc3cc12

| ion formed | atom | deprotonation enthalpy (eV) |
| --- | --- | --- |
| [CH2-]C(=O)c1c(Br)cnc2cc3cncnc3cc12 | C | 15.019 |

## CC(=O)c1c(C)cc(NN)c2[nH]nnc12

| ion formed | atom | deprotonation enthalpy (eV) |
| --- | --- | --- |
| CC(=O)c1c(C)cc(NN)c2[n-]nnc12 | N | 14.149 |
| CC(=O)c1c(C)cc([N-]N)c2[nH]nnc12 | N | 14.517 |
| CC(=O)c1c(C)cc(N[NH-])c2[nH]nnc12 | N | 15.219 |
| [CH2-]C(=O)c1c(C)cc(NN)c2[nH]nnc12 | C | 15.847 |

## CC(=O)c1c(C=O)ccc(C=NO)c1[Si](C)(C)C

| ion formed | atom | deprotonation enthalpy (eV) |
| --- | --- | --- |
| CC(=O)c1c(C=O)ccc(C=N[O-])c1[Si](C)(C)C | O | 14.654 |
| [CH2-]C(=O)c1c(C=O)ccc(C=NO)c1[Si](C)(C)C | C | 15.024 |

## CC(=O)c1c(C=O)ccc(N)c1C=NO

| ion formed | atom | deprotonation enthalpy (eV) |
| --- | --- | --- |
| CC(=O)c1c(C=O)ccc(N)c1C=N[O-] | O | 14.721 |
| CC(=O)c1c(C=O)ccc([NH-])c1C=NO | N | 14.822 |
| [CH2-]C(=O)c1c(C=O)ccc(N)c1C=NO | C | 15.186 |